**Enthalpies of isomers, computed (gas phase, 298.15 K)**

**C9H7N5O (±0.7 kcal/mol)**

isomer: relative enthalpy (kcal/mol)
- O=C(Nc1cnncn1)c1ccccn1: 0.0
- O=C(Nc1cnccn1)c1cccnn1: 5.2
- c1cc(Oc2ccnc3nc[nH]c23)[nH]n1: 7.6
- O=C(Nc1ncccn1)c1ccnnc1: 7.7
- O=C(Nc1cccnc1)c1nccnn1: 13.0
- O=C(Nc1ccncc1)c1ccnnn1: 23.1
- O=C(Nc1cnnnc1)c1cccnc1: 28.9
- O=C(Nc1cccnc1)c1cnnnc1: 31.6

**C7H11ClS (±0.19 kcal/mol)**

- CS/C=C(/CCl)C1CC1: 0.0
- CS/C=C(\CCl)C1CC1: 0.1

**C9H7NOS (±0.2 kcal/mol)**

- N#CCC(=O)/C=C/c1cccs1: 0.0
- N#CCC(=O)/C=C\c1cccs1: 4.3